## Heats of reaction (computed, isolated molecules, 298.15 K, ±0.7 kcal/mol)

| reaction | type | reaction enthalpy (kcal/mol) |
| --- | --- | --- |
| O=C(O)C=CC1CC1 + methylamine (CN) → CNC(=O)C=CC1CC1 + water (O) | condensation of the acid with methylamine | -5.5 |
| O=C(O)C=CC1CC1 + hydrogen bromide (Br) → O=C(O)CC(Br)C1CC1 | addition of hydrogen bromide to the C=C bond | -15.5 |
| O=C(O)C=CC1CC1 + methane (C) → acrylic acid (C=CC(=O)O) + methylcyclopropane (CC1CC1) | exchange of groups with methane | 6.8 |
| O=C(O)C=CC1CC1 + hydrogen bromide (Br) → O=C(O)C(Br)CC1CC1 | addition of hydrogen bromide to the C=C bond | -11.6 |
| O=C(O)C=CC1CC1Cc1ccccc1 + hydrogen chloride (Cl) → O=C(O)C(Cl)CC1CC1Cc1ccccc1 | addition of hydrogen chloride to the C=C bond | -9.4 |
| O=C(O)C=CC1CC1Cc1ccccc1 + water (O) → O=C(O)CC(O)C1CC1Cc1ccccc1 | addition of water to the C=C bond | -10.6 |
| O=C(O)C=CC1CC1Cc1ccccc1 + chlorine (ClCl) → O=C(O)C=CC1CC1(Cl)Cc1ccccc1 + hydrogen chloride (Cl) | chlorination of a saturated carbon | -28.4 |
| O=C(O)C=CC1CC1Cc1ccccc1 + hydrogen ([H][H]) → O=C(O)C=CCCCCc1ccccc1 | opening of the three-membered ring with hydrogen | -32.3 |
| O=C(O)CC1CC1C=CC1CC1 + bromine (BrBr) → O=C(O)CC1CC1C(Br)C(Br)C1CC1 | addition of bromine to the C=C bond | -27.8 |
| O=C(O)CC1CC1C=CC1CC1 + hydrogen ([H][H]) → O=C(O)CC1CC1CCC1CC1 | hydrogenation of the C=C bond | -26.7 |
| O=C(O)CC1CC1C=CC1CC1 + hydrogen ([H][H]) → CC(CC=CC1CC1)CC(=O)O | opening of the three-membered ring with hydrogen | -35.1 |
| O=C(O)CC1CC1C=CC1CC1 → CC1CC1C=CC1CC1 + carbon dioxide (O=C=O) | loss of carbon dioxide | -6.1 |